Calculated vibrations (isolated molecules, harmonic)

**NC[C@H]1CCc2ncnc(C[C@H]3CC[C@H]4C[C@@H]5OCC[C@H]5[C@@H]43)c2C1, C20H29N3O**

Frequencies (harmonic, cm-1): 22, 28, 46, 61, 81, 95, 104, 120, 136, 144, 152, 171, 196, 228, 247, 252, 283, 301, 321, 356, 364, 395, 408, 419, 462, 470, 479, 489, 498, 518, 551, 584, 594, 608, 649, 680, 684, 719, 786, 793, 830, 833, 846, 851, 878, 881, 889, 901, 910, 929, 936, 940, 957, 973, 978, 986, 993, 1007, 1022, 1039, 1060, 1062, 1080, 1088, 1098, 1110, 1118, 1120, 1135, 1138, 1147, 1159, 1168, 1172, 1173, 1197, 1203, 1209, 1225, 1228, 1239, 1243, 1248, 1266, 1268, 1272, 1283, 1286, 1293, 1294, 1300, 1303, 1312, 1326, 1334, 1337, 1349, 1351, 1360, 1365, 1383, 1386, 1391, 1397, 1400, 1405, 1422, 1431, 1433, 1448, 1474, 1477, 1490, 1491, 1495, 1499, 1500, 1502, 1512, 1515, 1528, 1600, 1611, 1664, 2933, 2964, 2965, 2989, 3000, 3014, 3018, 3025, 3030, 3040, 3043, 3045, 3048, 3052, 3055, 3064, 3072, 3076, 3079, 3089, 3094, 3098, 3100, 3108, 3115, 3118, 3181, 3510, 3593
Zero-point energy: 1238 kJ/mol
Entropy at 298.15 K (vibrations below 60 cm^-1 counted as 60): 625.8 J/(mol K)
Rotational constants (GHz): 0.306, 0.183, 0.173

**NC[C@H]1CCc2ncnc(C[C@@H]3CC[C@H]4C[C@H]5OCC[C@H]5[C@H]34)c2C1, C20H29N3O**

Frequencies (harmonic, cm-1): 7, 33, 38, 63, 78, 83, 103, 133, 153, 163, 175, 198, 214, 231, 239, 260, 275, 292, 310, 343, 380, 399, 420, 443, 467, 476, 497, 509, 537, 544, 550, 595, 606, 628, 638, 659, 722, 727, 766, 803, 827, 836, 855, 858, 860, 878, 892, 900, 910, 918, 927, 939, 946, 958, 977, 980, 989, 994, 1025, 1033, 1035, 1052, 1058, 1079, 1087, 1091, 1113, 1122, 1125, 1138, 1143, 1148, 1162, 1166, 1176, 1187, 1194, 1201, 1213, 1225, 1232, 1253, 1259, 1260, 1272, 1280, 1284, 1289, 1297, 1304, 1306, 1311, 1316, 1318, 1322, 1338, 1342, 1344, 1363, 1366, 1370, 1385, 1391, 1392, 1398, 1403, 1407, 1412, 1416, 1438, 1466, 1476, 1479, 1488, 1493, 1493, 1496, 1498, 1500, 1510, 1526, 1600, 1613, 1664, 2967, 2982, 2987, 2993, 2996, 3010, 3016, 3026, 3033, 3037, 3038, 3042, 3053, 3057, 3062, 3064, 3071, 3077, 3078, 3090, 3097, 3102, 3110, 3113, 3114, 3122, 3179, 3507, 3596
Zero-point energy: 1238 kJ/mol
Entropy at 298.15 K (vibrations below 60 cm^-1 counted as 60): 621.7 J/(mol K)
Rotational constants (GHz): 0.360, 0.143, 0.133

**O=C(CB(O)O)OCc1ccncc1, C8H10BNO4**

Frequencies (harmonic, cm-1): 16, 25, 46, 66, 89, 169, 173, 263, 281, 338, 368, 383, 410, 428, 490, 518, 593, 616, 633, 678, 738, 757, 768, 803, 818, 866, 887, 889, 908, 982, 1005, 1006, 1010, 1030, 1037, 1092, 1109, 1118, 1154, 1184, 1238, 1253, 1254, 1302, 1334, 1374, 1393, 1410, 1446, 1447, 1465, 1498, 1532, 1615, 1651, 1751, 3035, 3093, 3136, 3155, 3174, 3177, 3193, 3208, 3706, 3856
Zero-point energy: 487 kJ/mol
Entropy at 298.15 K (vibrations below 60 cm^-1 counted as 60): 477.1 J/(mol K)
Rotational constants (GHz): 1.761, 0.293, 0.282

**CP(C)CC(=C=O)C(=O)O, C6H9O3P**

Frequencies (harmonic, cm-1): 49, 68, 83, 114, 147, 178, 214, 229, 255, 277, 279, 366, 475, 527, 534, 572, 647, 675, 710, 725, 754, 771, 774, 831, 908, 918, 967, 1093, 1172, 1243, 1262, 1315, 1332, 1365, 1419, 1440, 1460, 1473, 1476, 1483, 1788, 2185, 3023, 3029, 3053, 3109, 3110, 3114, 3124, 3137, 3789
Zero-point energy: 377 kJ/mol
Entropy at 298.15 K (vibrations below 60 cm^-1 counted as 60): 448.6 J/(mol K)
Rotational constants (GHz): 1.475, 0.908, 0.663

**CC(=O)[C@H](C)CC(C)(C)C, C9H18O**

Frequencies (harmonic, cm-1): 43, 72, 95, 131, 160, 213, 232, 238, 268, 280, 289, 308, 330, 350, 379, 410, 466, 495, 602, 608, 758, 760, 892, 915, 947, 951, 959, 965, 971, 1005, 1036, 1045, 1088, 1109, 1145, 1184, 1218, 1248, 1292, 1313, 1321, 1373, 1389, 1401, 1402, 1409, 1411, 1429, 1471, 1478, 1484, 1487, 1492, 1493, 1505, 1509, 1514, 1515, 1524, 1774, 3019, 3022, 3023, 3029, 3035, 3040, 3047, 3074, 3093, 3097, 3101, 3102, 3105, 3109, 3112, 3115, 3122, 3162
Zero-point energy: 667 kJ/mol
Entropy at 298.15 K (vibrations below 60 cm^-1 counted as 60): 455.6 J/(mol K)
Rotational constants (GHz): 1.909, 0.854, 0.776